## Computed reaction energies (isolated molecules, 298.15 K, ±3 kJ/mol)

reaction: heat of reaction (kJ/mol)
Oc1cccc(OCCl)c1 + O[N+](=O)[O-] → O=[N+]([O-])c1cc(O)cc(OCCl)c1 + O: -124.4
Oc1cccc(OCCl)c1 + ClCl → Oc1cc(Cl)cc(OCCl)c1 + Cl: -120.7
Oc1cccc(OCc2ccccc2)c1 + ClCl → Oc1cccc(OCc2cccc(Cl)c2)c1 + Cl: -123.3
Oc1cccc(OCc2ccccc2)c1 + C → COc1cccc(O)c1 + Cc1ccccc1: 17.7